Isomers of C12H17ClFN3O2 (computed, isolated molecules, 298.15 K, machine-learned potential, ±0.3 kcal/mol)

| isomer | relative enthalpy (kcal/mol) |
| --- | --- |
| CC(C)(C)[C@@H]1CCC[C@H](F)[C@]1(Cl)C(=O)c1nnon1 | 4.6 |
| CC(C)(C)[C@@H]1CCC[C@@H](F)[C@]1(Cl)C(=O)c1nnon1 | 3.4 |
| CC(C)(C)[C@@H]1CCC[C@@H](F)[C@@]1(Cl)C(=O)c1nnon1 | 0.4 |
| CC(C)(C)[C@@H]1CCC[C@H](F)[C@@]1(Cl)C(=O)c1nnon1 | 0.0 |